# Bond lengths and angles, calculated (gas phase, atoms numbered as in the SMILES, hydrogens last)

## CN/C(=N/O)c1snnc1C(N)=O

bond: length (Å)
C1-N2: 1.447
N2-C3: 1.361
C3=N4: 1.297
N4-O5: 1.408
C3-C6: 1.480
C6:S7: 1.709
S7:N8: 1.652
N8:N9: 1.287
N9:C10: 1.367
C10-C11: 1.500
C11-N12: 1.344
C11=O13: 1.224
C10:C6: 1.392

angle: value (degrees)
C1-N2-C3: 118.6
N2-C3-N4: 117.4
N2-C3-C6: 117.8
N4-C3-C6: 124.7
C3-N4-O5: 111.7
C3-C6-S7: 122.5
C3-C6-C10: 131.7
S7-C6-C10: 105.8
C6-S7-N8: 94.2
S7-N8-N9: 111.8
N8-N9-C10: 114.3
N9-C10-C11: 114.3
N9-C10-C6: 113.9
C11-C10-C6: 131.7

## CN/C(=N/c1n[nH]nc1C)c1cccc(Oc2cnns2)c1

bond: length (Å)
C1-N2: 1.449
N2-C3: 1.362
C3=N4: 1.286
N4-C5: 1.392
C5:N6: 1.334
N6:N7: 1.327
N7:N8: 1.322
N8:C9: 1.335
C9-C10: 1.487
C3-C11: 1.491
C11:C12: 1.395
C12:C13: 1.391
C13:C14: 1.389
C14:C15: 1.387
C15-O16: 1.389
O16-C17: 1.350
C17:C18: 1.370
C18:N19: 1.361
N19:N20: 1.287
N20:S21: 1.692
C15:C22: 1.385
C9:C5: 1.411
C22:C11: 1.394
S21:C17: 1.700

angle: value (degrees)
C1-N2-C3: 119.9
N2-C3-N4: 119.2
N2-C3-C11: 114.7
N4-C3-C11: 126.1
C3-N4-C5: 119.4
N4-C5-N6: 122.1
N4-C5-C9: 128.9
N6-C5-C9: 108.9
C5-N6-N7: 103.0
N6-N7-N8: 116.5
N7-N8-C9: 103.7
N8-C9-C10: 122.9
N8-C9-C5: 107.9
C10-C9-C5: 129.2

## CNC(=O)[C@](CS(C)(=O)=O)(OC(F)(F)F)c1nnn[nH]1

bond: length (Å)
C1-N2: 1.451
N2-C3: 1.329
C3=O4: 1.226
C3-C5: 1.553
C5-C6: 1.539
C6-S7: 1.795
S7-C8: 1.761
S7=O9: 1.440
S7=O10: 1.430
C5-O11: 1.445
O11-C12: 1.355
C12-F13: 1.319
C12-F14: 1.328
C12-F15: 1.333
C5-C16: 1.505
C16:N17: 1.315
N17:N18: 1.354
N18:N19: 1.294
N19:N20: 1.335
N20:C16: 1.336

angle: value (degrees)
C1-N2-C3: 120.1
N2-C3-O4: 124.0
N2-C3-C5: 115.2
O4-C3-C5: 120.8
C3-C5-C6: 111.5
C3-C5-O11: 110.6
C3-C5-C16: 111.6
C6-C5-O11: 105.4
C6-C5-C16: 106.9
O11-C5-C16: 110.6
C5-C6-S7: 120.1
C6-S7-C8: 105.1
C6-S7-O9: 110.7
C6-S7-O10: 104.4

## CNC(=O)[C@H](O)C[C@H]1CS[C@H](C(=O)O[C@H](C=O)SC)C1

bond: length (Å)
C1-N2: 1.450
N2-C3: 1.345
C3=O4: 1.224
C3-C5: 1.528
C5-O6: 1.404
C5-C7: 1.529
C7-C8: 1.524
C8-C9: 1.525
C9-S10: 1.825
S10-C11: 1.835
C11-C12: 1.506
C12=O13: 1.205
C12-O14: 1.351
O14-C15: 1.418
C15-C16: 1.514
C16=O17: 1.203
C15-S18: 1.794
S18-C19: 1.804
C11-C20: 1.521
C20-C8: 1.526

angle: value (degrees)
C1-N2-C3: 121.1
N2-C3-O4: 123.1
N2-C3-C5: 116.9
O4-C3-C5: 120.0
C3-C5-O6: 108.3
C3-C5-C7: 111.7
O6-C5-C7: 110.6
C5-C7-C8: 115.1
C7-C8-C9: 114.5
C7-C8-C20: 111.7
C9-C8-C20: 105.4
C8-C9-S10: 106.1
C9-S10-C11: 94.0
S10-C11-C12: 108.0

## CNC(=O)[C@H](O)C[C@H]1CS[C@@H](C(=O)O[C@H](C=O)SC)C1

bond: length (Å)
C1-N2: 1.448
N2-C3: 1.343
C3=O4: 1.226
C3-C5: 1.528
C5-O6: 1.404
C5-C7: 1.528
C7-C8: 1.527
C8-C9: 1.537
C9-S10: 1.808
S10-C11: 1.819
C11-C12: 1.505
C12=O13: 1.202
C12-O14: 1.363
O14-C15: 1.413
C15-C16: 1.509
C16=O17: 1.205
C15-S18: 1.804
S18-C19: 1.805
C11-C20: 1.532
C20-C8: 1.551

angle: value (degrees)
C1-N2-C3: 120.3
N2-C3-O4: 123.1
N2-C3-C5: 117.1
O4-C3-C5: 119.8
C3-C5-O6: 108.3
C3-C5-C7: 114.3
O6-C5-C7: 110.2
C5-C7-C8: 115.3
C7-C8-C9: 109.0
C7-C8-C20: 115.2
C9-C8-C20: 108.9
C8-C9-S10: 107.6
C9-S10-C11: 91.4
S10-C11-C12: 108.1